## Proton affinities, calculated (gas phase, 298.15 K, ±1.9 kJ/mol)

### c1nc2c(s1)NCN2

ion formed,atom,proton affinity (kJ/mol)
c1[nH+]c2c(s1)NCN2,N,917.0
c1nc2c(s1)NC[NH2+]2,N,896.5
c1nc2c(s1)[NH2+]CN2,N,881.3

### N#CCBr

ion formed,atom,proton affinity (kJ/mol)
[NH+]#CCBr,N,757.5

### C=CCCO

ion formed,atom,proton affinity (kJ/mol)
C=CCC[OH2+],O,800.8

### OCCC1C=CCC=C1

ion formed,atom,proton affinity (kJ/mol)
[OH2+]CCC1C=CCC=C1,O,839.4

### CC1CCN(C(=O)O)C1

ion formed,atom,proton affinity (kJ/mol)
CC1CCN(C(O)=[OH+])C1,O,882.0

### C=C(C1CC1)S(C)=O

ion formed,atom,proton affinity (kJ/mol)
C=C(C1CC1)S(C)=[OH+],O,901.1